Calculated conformers (gas phase, atoms numbered as in the SMILES, hydrogens last, ±0.004 eV):

CS(=O)(=O)c1nccnc1CO:

conformer	shape	relative energy (eV)
1	C1-S2-C5-N6 12°; N9-C10-C11-O12 -98°; C10-C11-O12-H20 -76°; hydrogen bond O12-H···O4 1.99 Å	0.000
2	C1-S2-C5-N6 0°; N9-C10-C11-O12 -1°; C10-C11-O12-H20 2°; hydrogen bond O12-H···N9 2.01 Å	0.036
3	C1-S2-C5-N6 -108°; N9-C10-C11-O12 83°; C10-C11-O12-H20 -65°	0.197
4	C1-S2-C5-N6 -10°; N9-C10-C11-O12 -16°; C10-C11-O12-H20 -179°	0.230

CS(=O)(=O)c1nccnc1Sc1ccn(C(F)(F)B(O)O)n1:

conformer	shape	relative energy (eV)
1	C1-S2-C5-N6 21°; N9-C10-S11-C12 19°; C10-S11-C12-C13 113°; C14-N15-C16-F17 2°; N15-C16-B19-O20 163°; hydrogen bond O21-H···N9 2.18 Å; hydrogen bond O21-H···N22 2.05 Å	0.000
2	C1-S2-C5-N6 22°; N9-C10-S11-C12 129°; C10-S11-C12-C13 -57°; C14-N15-C16-F17 -92°; N15-C16-B19-O20 144°; hydrogen bond O21-H···O3 1.89 Å	0.056
3	C1-S2-C5-N6 115°; N9-C10-S11-C12 70°; C10-S11-C12-C13 79°; C14-N15-C16-F17 -31°; N15-C16-B19-O20 155°; hydrogen bond O21-H···N22 1.92 Å	0.203
4	C1-S2-C5-N6 116°; N9-C10-S11-C12 68°; C10-S11-C12-C13 71°; C14-N15-C16-F17 62°; N15-C16-B19-O20 88°	0.445